Electron affinities of radicals (computed, isolated molecules, 298.15 K, machine-learned potential, ±1.9 kJ/mol)

radical: anion; electron affinity (kJ/mol)
NC1=N[N]CC1: NC1=N[N-]CC1; 61
[NH]C1=NNCC1: [NH-]C1=NNCC1; 117
OC1CCN([S])CC1: OC1CCN([S-])CC1; 143
C#CC[CH]C(=O)OOC: C#CC[CH-]C(=O)OOC; 204
[O]C1CCN(S)CC1: [O-]C1CCN(S)CC1; 218
CC(C[CH]C=O)[N+](=O)[O-]: CC(C[CH-]C=O)[N+](=O)[O-]; 218
[O]CC=CC=CC=O: O=CC=CC=CC[O-]; 248
CSC1=CC(F)=N[N]1: CSc1cc(F)n[n-]1; 278
[C]#CCCC(=O)OOC: [C-]#CCCC(=O)OOC; 314
[O]B(O)C1CN1: [O-]B(O)C1CN1; 319